Calculated conformers (gas phase, atoms numbered as in the SMILES, hydrogens last, ±0.4 kJ/mol)

COc1ccc([C@@H]2CC[C@@H]2C2CC2)cc1:

| conformer | shape | ΔE (kJ/mol) |
| --- | --- | --- |
| 1 | C1-O2-C3-C4 -1°; C5-C6-C7-C8 13°; C9-C10-C11-C12 93° | 0.0 |
| 2 | C1-O2-C3-C4 180°; C5-C6-C7-C8 171°; C9-C10-C11-C12 91° | 0.4 |
| 3 | C1-O2-C3-C4 1°; C5-C6-C7-C8 -148°; C9-C10-C11-C12 54° | 1.7 |
| 4 | C1-O2-C3-C4 1°; C5-C6-C7-C8 11°; C9-C10-C11-C12 -32° | 3.8 |

COc1ccc([C@@H]2CC[C@H]2C2CC2)cc1:

| conformer | shape | ΔE (kJ/mol) |
| --- | --- | --- |
| 1 | C1-O2-C3-C4 -180°; C5-C6-C7-C8 49°; C9-C10-C11-C12 -165° | 0.0 |
| 2 | C1-O2-C3-C4 0°; C5-C6-C7-C8 -6°; C9-C10-C11-C12 -90° | 1.2 |
| 3 | C1-O2-C3-C4 -1°; C5-C6-C7-C8 174°; C9-C10-C11-C12 -90° | 1.9 |
| 4 | C1-O2-C3-C4 1°; C5-C6-C7-C8 -126°; C9-C10-C11-C12 71° | 2.1 |
| 5 | C1-O2-C3-C4 180°; C5-C6-C7-C8 118°; C9-C10-C11-C12 66° | 4.6 |